**Reaction enthalpies from bond strengths, calculated (isolated molecules, 298.15 K, bond dissociation enthalpies in kcal/mol, from a machine-learned potential, ±0.5 kcal/mol)**

O=[N+]([O-])c1cc[nH]c1 + Cl (hydrogen chloride) → O=[N+]([O-])c1cc[nH]c1Cl + [H][H] (hydrogen)
Broken: C-H in O=[N+]([O-])c1cc[nH]c1 122.6, Cl-H in Cl (hydrogen chloride) 103.0
Formed: C-Cl in O=[N+]([O-])c1cc[nH]c1Cl 100.9, H-H in [H][H] (hydrogen) 104.1
ΔH = 225.6 - 205.0 = 20.6 kcal/mol